Computed bond lengths and angles of CCc1nnc(NC(=O)[C@H]2C[C@@H]2S(C)(=O)=O)nc1B(O)O/C=N\O (isolated molecules, atoms numbered as in the SMILES, hydrogens last)

bond: length (Å)
C1-C2: 1.529
C2-C3: 1.498
C3:N4: 1.339
N4:N5: 1.320
N5:C6: 1.336
C6-N7: 1.388
N7-C8: 1.377
C8=O9: 1.211
C8-C10: 1.494
C10-C11: 1.504
C11-C12: 1.492
C12-S13: 1.754
S13-C14: 1.764
S13=O15: 1.436
S13=O16: 1.431
C6:N17: 1.324
N17:C18: 1.338
C18-B19: 1.586
B19-O20: 1.341
B19-O21: 1.371
O21-C22: 1.356
C22=N23: 1.270
N23-O24: 1.399
C18:C3: 1.404
C12-C10: 1.509

angle: value (degrees)
C1-C2-C3: 111.3
C2-C3-N4: 115.7
C2-C3-C18: 124.1
N4-C3-C18: 120.1
C3-N4-N5: 119.9
N4-N5-C6: 117.9
N5-C6-N7: 113.2
N5-C6-N17: 126.3
N7-C6-N17: 120.5
C6-N7-C8: 128.5
N7-C8-O9: 125.2
N7-C8-C10: 112.9
O9-C8-C10: 121.9
C8-C10-C11: 116.9